# Effects of one substituent (computed, gas phase, 298.15 K, from a machine-learned potential, ±0.5 kcal/mol)

## Bond dissociation enthalpy

substituent: molecule, product, bond dissociation enthalpy (kcal/mol)
- phenyl: CN(C)CNC(=O)NCc1ccccc1, CN(C)C[N]C(=O)NCc1ccccc1 + [H], 103.6
- acetoxy: CC(=O)OCNC(=O)NCN(C)C, CC(=O)OCNC(=O)[N]CN(C)C + [H], 103.7
- ethyl: CCCNC(=O)NCN(C)C, CCCNC(=O)[N]CN(C)C + [H], 104.1
- aminomethyl: CN(C)CNC(=O)NCCN, CN(C)C[N]C(=O)NCCN + [H], 104.4
- tert-butyl: CN(C)CNC(=O)NCC(C)(C)C, CN(C)C[N]C(=O)NCC(C)(C)C + [H], 104.4
- methyl: CCNC(=O)NCN(C)C, CCNC(=O)[N]CN(C)C + [H], 104.7
- ethynyl: C#CCNC(=O)NCN(C)C, C#CCNC(=O)[N]CN(C)C + [H], 104.9
- methoxy: COCNC(=O)NCN(C)C, COCNC(=O)[N]CN(C)C + [H], 105.0
- dimethylamino: CN(C)CNC(=O)NCN(C)C, CN(C)C[N]C(=O)NCN(C)C + [H], 105.3
- acetamido: CC(=O)NCNC(=O)NCN(C)C, CC(=O)NCNC(=O)[N]CN(C)C + [H], 105.3
- mercapto: CN(C)CNC(=O)NCS, CN(C)C[N]C(=O)NCS + [H], 105.6
- hydroxymethyl: CN(C)CNC(=O)NCCO, CN(C)C[N]C(=O)NCCO + [H], 105.6
- chloro: CN(C)CNC(=O)NCCl, CN(C)C[N]C(=O)NCCl + [H], 105.6
- hydroxy: CN(C)CNC(=O)NCO, CN(C)C[N]C(=O)NCO + [H], 105.8
- trifluoromethyl: CN(C)CNC(=O)NCC(F)(F)F, CN(C)C[N]C(=O)NCC(F)(F)F + [H], 106.0
- acetyl: CC(=O)CNC(=O)NCN(C)C, CC(=O)CNC(=O)[N]CN(C)C + [H], 106.0
- benzyl: CN(C)CNC(=O)NCCc1ccccc1, CN(C)C[N]C(=O)NCCc1ccccc1 + [H], 106.2
- bromo: CN(C)CNC(=O)NCBr, CN(C)C[N]C(=O)NCBr + [H], 106.3
- cyano: CN(C)CNC(=O)NCC#N, CN(C)C[N]C(=O)NCC#N + [H], 107.2
- nitro: CN(C)CNC(=O)NC[N+](=O)[O-], CN(C)C[N]C(=O)NC[N+](=O)[O-] + [H], 107.6

## Deprotonation enthalpy

substituent: molecule, product, deprotonation enthalpy (kcal/mol)
- hydroxy: O=C(O)CCC(=O)C(=O)O, O=C(O)C[CH-]C(=O)C(=O)O, 321.1
- methylsulfonyl: CS(=O)(=O)C(=O)CCC(=O)C(=O)O, CS(=O)(=O)C(=O)C[CH-]C(=O)C(=O)O, 324.8
- formyl: O=CC(=O)CCC(=O)C(=O)O, O=CC(=O)C[CH-]C(=O)C(=O)O, 326.7
- acetoxy: CC(=O)OC(=O)CCC(=O)C(=O)O, CC(=O)OC(=O)C[CH-]C(=O)C(=O)O, 326.9
- 4-chlorophenyl: O=C(O)C(=O)CCC(=O)c1ccc(Cl)cc1, O=C(O)C(=O)[CH-]CC(=O)c1ccc(Cl)cc1, 327.0
- isopropenyl: C=C(C)C(=O)CCC(=O)C(=O)O, C=C(C)C(=O)C[CH-]C(=O)C(=O)O, 331.6
- H: O=CCCC(=O)C(=O)O, O=CC[CH-]C(=O)C(=O)O, 332.0
- methyl: CC(=O)CCC(=O)C(=O)O, CC(=O)C[CH-]C(=O)C(=O)O, 338.5

## Proton affinity

substituent: molecule, product, proton affinity (kcal/mol)
- trifluoromethyl: CC(=O)ON1CCN(C(F)(F)F)CC1, CC(=O)ON1CC[NH+](C(F)(F)F)CC1, 202.7
- fluoro: CC(=O)ON1CCN(F)CC1, CC(=O)ON1CC[NH+](F)CC1, 205.9
- ethynyl: C#CN1CCN(OC(C)=O)CC1, C#C[NH+]1CCN(OC(C)=O)CC1, 208.1
- chloro: CC(=O)ON1CCN(Cl)CC1, CC(=O)ON1CC[NH+](Cl)CC1, 209.3
- bromo: CC(=O)ON1CCN(Br)CC1, CC(=O)ON1CC[NH+](Br)CC1, 212.9
- mercapto: CC(=O)ON1CCN(S)CC1, CC(=O)ON1CC[NH+](S)CC1, 214.0
- vinyl: C=CN1CCN(OC(C)=O)CC1, C=C[NH+]1CCN(OC(C)=O)CC1, 218.5
- methoxy: CON1CCN(OC(C)=O)CC1, CO[NH+]1CCN(OC(C)=O)CC1, 218.5
- methylthio: CSN1CCN(OC(C)=O)CC1, CS[NH+]1CCN(OC(C)=O)CC1, 219.0
- amino: CC(=O)ON1CCN(N)CC1, CC(=O)ON1CC[NH+](N)CC1, 221.0
- H: CC(=O)ON1CCNCC1, CC(=O)ON1CC[NH2+]CC1, 222.5
- acetamido: CC(=O)NN1CCN(OC(C)=O)CC1, CC(=O)N[NH+]1CCN(OC(C)=O)CC1, 223.6
- hydroxymethyl: CC(=O)ON1CCN(CO)CC1, CC(=O)ON1CC[NH+](CO)CC1, 223.7
- phenyl: CC(=O)ON1CCN(c2ccccc2)CC1, CC(=O)ON1CC[NH+](c2ccccc2)CC1, 225.7
- cyclopropyl: CC(=O)ON1CCN(C2CC2)CC1, CC(=O)ON1CC[NH+](C2CC2)CC1, 226.4
- aminomethyl: CC(=O)ON1CCN(CN)CC1, CC(=O)ON1CC[NH+](CN)CC1, 230.4
- benzyl: CC(=O)ON1CCN(Cc2ccccc2)CC1, CC(=O)ON1CC[NH+](Cc2ccccc2)CC1, 230.5
- isopropyl: CC(=O)ON1CCN(C(C)C)CC1, CC(=O)ON1CC[NH+](C(C)C)CC1, 231.1
- ethyl: CCN1CCN(OC(C)=O)CC1, CC[NH+]1CCN(OC(C)=O)CC1, 231.5
- tert-butyl: CC(=O)ON1CCN(C(C)(C)C)CC1, CC(=O)ON1CC[NH+](C(C)(C)C)CC1, 233.0